## Vibrations of OCCC(=S)OC(F)(F)F, C4H5F3O2S (calculated, isolated molecules, harmonic)

Vibrational wavenumbers, cm⁻¹: 18, 58, 109, 126, 174, 200, 306, 334, 347, 431, 452, 483, 557, 624, 659, 719, 768, 858, 920, 952, 1067, 1091, 1156, 1204, 1212, 1229, 1271, 1285, 1337, 1370, 1383, 1435, 1477, 1522, 3018, 3076, 3114, 3147, 3786
Zero-point energy: 259 kJ/mol
Entropy at 298.15 K (vibrations below 60 cm^-1 counted as 60): 419.5 J/(mol K)
Rotational constants (GHz): 1.992, 0.703, 0.619